Molecules relaxed and distorted, calculated positions (Å). Atoms in the order of the SMILES, hydrogens last

## Cc1ccc([C@@H]2C=C[C@H](c3ccco3)C=C2)cc1

7.672 eV higher:
atom x y z
C1 0.930 -4.739 1.396
C2 0.332 -3.441 0.665
C3 -0.851 -3.741 0.055
C4 -1.409 -2.645 -0.594
C5 -0.853 -1.320 -0.556
C6 -1.660 -0.060 -1.161
C7 -0.664 0.460 -2.207
C8 -0.379 1.810 -2.023
C9 -0.571 2.868 -0.906
C10 0.431 3.005 0.067
C11 1.045 2.772 1.098
C12 2.152 3.466 1.396
C13 2.553 4.133 0.228
O14 1.374 3.988 -0.642
C15 -1.713 2.150 0.131
C16 -2.080 0.841 -0.096
C17 0.248 -1.164 0.193
C18 0.870 -2.364 0.771
H19 2.056 -4.547 1.315
H20 0.823 -4.698 2.552
H21 0.627 -5.692 1.019
H22 -1.290 -4.554 -0.050
H23 -2.407 -2.585 -1.016
H24 -2.533 -0.457 -1.747
H25 -0.345 -0.061 -2.983
H26 0.510 2.198 -2.655
H27 -1.138 3.724 -1.079
H28 0.583 2.156 1.965
H29 2.907 3.251 2.163
H30 3.225 4.767 -0.083
H31 -2.178 2.586 0.874
H32 -2.846 0.530 0.625
H33 0.717 -0.203 0.154
H34 1.741 -2.026 1.213

Relaxed:
atom x y z
C1 0.975 -4.669 1.416
C2 0.312 -3.510 0.727
C3 -0.889 -3.670 0.041
C4 -1.513 -2.586 -0.571
C5 -0.951 -1.315 -0.514
C6 -1.629 -0.121 -1.165
C7 -0.701 0.560 -2.128
C8 -0.265 1.810 -1.987
C9 -0.658 2.704 -0.839
C10 0.545 3.076 -0.033
C11 1.006 2.699 1.187
C12 2.251 3.387 1.377
C13 2.446 4.124 0.258
O14 1.415 3.949 -0.615
C15 -1.700 2.074 0.038
C16 -2.135 0.825 -0.113
C17 0.256 -1.151 0.169
C18 0.876 -2.233 0.778
H19 2.058 -4.617 1.319
H20 0.739 -4.673 2.481
H21 0.639 -5.618 0.999
H22 -1.341 -4.651 -0.019
H23 -2.445 -2.734 -1.102
H24 -2.488 -0.511 -1.722
H25 -0.358 -0.034 -2.967
H26 0.426 2.229 -2.708
H27 -1.060 3.637 -1.250
H28 0.519 2.019 1.863
H29 2.904 3.341 2.229
H30 3.223 4.794 -0.060
H31 -2.096 2.690 0.837
H32 -2.883 0.434 0.565
H33 0.711 -0.170 0.214
H34 1.814 -2.087 1.297

## C=C[C@H](C#CC)N/C=C\CO

0.626 eV higher:
atom x y z
C1 -0.797 -3.153 0.622
C2 0.316 -2.429 0.838
C3 0.339 -0.963 1.088
C4 -0.977 -0.301 0.971
C5 -2.056 0.264 0.940
C6 -3.376 0.928 0.835
N7 1.227 -0.375 0.099
C8 1.716 0.960 0.363
C9 2.102 1.843 -0.609
C10 2.111 1.481 -2.058
O11 0.846 0.934 -2.477
H12 -0.778 -4.173 0.461
H13 -1.774 -2.637 0.575
H14 1.244 -2.928 0.885
H15 0.736 -0.744 2.069
H16 -3.483 1.635 1.610
H17 -3.466 1.406 -0.122
H18 -4.193 0.180 0.882
H19 0.988 -0.443 -0.824
H20 1.685 1.221 1.380
H21 2.421 2.754 -0.298
H22 2.341 2.422 -2.638
H23 2.803 0.766 -2.288
H24 0.122 1.447 -2.110

Relaxed:
atom x y z
C1 -0.814 -3.137 0.601
C2 0.284 -2.425 0.840
C3 0.325 -0.935 1.055
C4 -1.003 -0.304 0.995
C5 -2.073 0.248 0.911
C6 -3.372 0.909 0.822
N7 1.266 -0.352 0.103
C8 1.681 0.948 0.341
C9 2.086 1.816 -0.599
C10 2.074 1.495 -2.063
O11 0.840 0.910 -2.496
H12 -0.758 -4.205 0.452
H13 -1.785 -2.665 0.553
H14 1.256 -2.902 0.878
H15 0.743 -0.752 2.050
H16 -3.490 1.634 1.626
H17 -3.474 1.433 -0.126
H18 -4.180 0.183 0.897
H19 0.979 -0.497 -0.857
H20 1.702 1.230 1.387
H21 2.456 2.778 -0.282
H22 2.288 2.393 -2.646
H23 2.833 0.752 -2.313
H24 0.134 1.447 -2.128

## CS(=O)(=O)CCOC=O

Relaxed:
atom x y z
C1 1.005 1.111 -1.347
S2 1.330 -0.579 -0.958
O3 2.423 -0.620 -0.029
O4 1.400 -1.306 -2.190
C5 -0.123 -1.157 -0.103
C6 -0.257 -0.654 1.317
O7 -0.610 0.741 1.366
C8 -1.908 1.008 1.175
O9 -2.760 0.198 0.942
H10 1.878 1.450 -1.898
H11 0.884 1.675 -0.427
H12 0.120 1.167 -1.975
H13 0.020 -2.239 -0.098
H14 -0.998 -0.934 -0.711
H15 -1.020 -1.228 1.836
H16 0.693 -0.724 1.837
H17 -2.075 2.086 1.262

0.551 eV higher:
atom x y z
C1 1.005 1.111 -1.347
S2 1.330 -0.579 -0.958
O3 2.423 -0.620 -0.029
O4 1.400 -1.306 -2.190
C5 -0.123 -1.157 -0.103
C6 -0.257 -0.654 1.317
O7 -0.610 0.741 1.366
C8 -1.908 1.008 1.175
O9 -2.760 0.198 0.942
H10 1.878 1.450 -1.898
H11 0.860 1.788 -0.243
H12 0.120 1.167 -1.975
H13 0.020 -2.239 -0.098
H14 -0.998 -0.934 -0.711
H15 -1.020 -1.228 1.836
H16 0.693 -0.724 1.837
H17 -2.075 2.086 1.262

## CC#CCCB(O)O

3.635 eV higher:
atom x y z
C1 -2.529 1.059 -1.726
C2 -1.630 0.401 -0.676
C3 -0.975 0.195 0.366
C4 -0.285 -0.234 1.479
C5 1.007 -1.188 0.909
B6 1.795 -0.248 0.134
O7 1.631 0.572 -0.769
O8 3.274 -0.714 0.245
H9 -2.982 2.148 -1.647
H10 -3.397 0.515 -1.851
H11 -1.743 0.971 -2.659
H12 0.144 0.563 2.003
H13 -0.752 -0.971 2.126
H14 1.268 -1.458 1.964
H15 0.574 -2.133 0.503
H16 0.781 0.746 -0.880
H17 3.796 -0.272 -0.498

Relaxed:
atom x y z
C1 -2.480 1.028 -1.723
C2 -1.699 0.568 -0.579
C3 -1.077 0.184 0.384
C4 -0.280 -0.290 1.519
C5 0.942 -1.117 1.091
B6 1.987 -0.376 0.167
O7 1.657 0.591 -0.736
O8 3.299 -0.736 0.268
H9 -2.721 2.085 -1.626
H10 -3.413 0.472 -1.799
H11 -1.928 0.890 -2.651
H12 0.041 0.574 2.103
H13 -0.924 -0.882 2.170
H14 1.454 -1.486 1.981
H15 0.593 -2.006 0.556
H16 0.708 0.758 -0.760
H17 3.840 -0.255 -0.363

## CO[C@](O)(Cc1ccc([N+](=O)[O-])cc1)B(O)O

1.605 eV higher:
atom x y z
C1 -1.026 1.431 -3.702
O2 0.017 0.732 -3.041
C3 -0.128 0.678 -1.640
O4 0.061 1.971 -1.076
C5 0.969 -0.287 -1.181
C6 0.946 -0.539 0.301
C7 0.249 -1.635 0.815
C8 0.181 -1.863 2.182
C9 0.825 -0.978 3.031
N10 0.760 -1.209 4.478
O11 0.135 -2.184 4.869
O12 1.336 -0.413 5.205
C13 1.534 0.116 2.559
C14 1.587 0.326 1.189
B15 -1.440 0.058 -1.316
O16 -2.354 1.017 -0.379
O17 -2.044 -0.996 -1.563
H18 -0.770 1.444 -4.757
H19 -1.982 0.915 -3.578
H20 -1.114 2.453 -3.335
H21 0.904 2.306 -1.394
H22 0.829 -1.219 -1.725
H23 1.928 0.138 -1.487
H24 -0.248 -2.312 0.134
H25 -0.354 -2.705 2.592
H26 2.025 0.775 3.257
H27 2.135 1.175 0.805
H28 -1.886 1.832 -0.177
H29 -2.922 -1.183 -1.223

Relaxed:
atom x y z
C1 -1.026 1.431 -3.702
O2 0.017 0.732 -3.041
C3 -0.128 0.678 -1.640
O4 0.061 1.971 -1.076
C5 0.969 -0.287 -1.181
C6 0.946 -0.539 0.301
C7 0.249 -1.635 0.815
C8 0.181 -1.863 2.182
C9 0.825 -0.978 3.031
N10 0.760 -1.209 4.478
O11 0.135 -2.184 4.869
O12 1.336 -0.413 5.205
C13 1.534 0.116 2.559
C14 1.587 0.326 1.189
B15 -1.593 0.218 -1.160
O16 -2.354 1.017 -0.379
O17 -2.044 -0.996 -1.563
H18 -0.770 1.444 -4.757
H19 -1.982 0.915 -3.578
H20 -1.114 2.453 -3.335
H21 0.904 2.306 -1.394
H22 0.829 -1.219 -1.725
H23 1.928 0.138 -1.487
H24 -0.248 -2.312 0.134
H25 -0.354 -2.705 2.592
H26 2.025 0.775 3.257
H27 2.135 1.175 0.805
H28 -1.886 1.832 -0.177
H29 -2.922 -1.183 -1.223

## C=C[C@H](NC(C)=O)S/C=C\C

Relaxed:
atom x y z
C1 1.597 -3.178 0.438
C2 1.829 -2.085 -0.285
C3 1.214 -0.742 -0.032
N4 0.209 -0.754 0.991
C5 0.162 0.211 1.960
C6 -1.074 0.193 2.823
O7 1.050 1.028 2.115
S8 0.557 -0.144 -1.634
C9 0.139 1.492 -1.149
C10 -0.810 2.221 -1.743
C11 -1.687 1.761 -2.862
H12 0.932 -3.163 1.290
H13 2.087 -4.109 0.200
H14 2.511 -2.123 -1.126
H15 1.973 -0.031 0.292
H16 -0.621 -1.295 0.818
H17 -1.644 -0.730 2.730
H18 -1.705 1.029 2.530
H19 -0.778 0.339 3.858
H20 0.737 1.901 -0.344
H21 -0.936 3.239 -1.396
H22 -1.689 0.674 -2.940
H23 -2.711 2.101 -2.717
H24 -1.345 2.162 -3.818

1.931 eV higher:
atom x y z
C1 1.632 -3.285 0.454
C2 1.885 -2.068 -0.332
C3 1.128 -0.755 -0.022
N4 0.217 -0.740 1.000
C5 0.116 0.163 2.002
C6 -1.065 0.146 2.812
O7 1.025 1.031 2.135
S8 0.615 -0.099 -1.640
C9 0.111 1.503 -1.197
C10 -0.794 2.167 -1.768
C11 -1.727 1.790 -2.887
H12 0.921 -3.213 1.386
H13 2.080 -4.146 0.113
H14 2.516 -2.097 -1.100
H15 1.969 -0.044 0.298
H16 -0.567 -1.309 0.744
H17 -1.632 -0.780 2.680
H18 -1.681 1.003 2.514
H19 -0.780 0.365 3.878
H20 0.746 1.899 -0.374
H21 -0.933 3.222 -1.414
H22 -1.652 0.599 -2.913
H23 -2.684 2.063 -2.670
H24 -1.330 2.166 -3.833